## Conformers, computed (isolated molecules, atoms numbered as in the SMILES, hydrogens last, from a machine-learned potential, ±0.004 eV)

### N[C@@H](NC(=O)[C@@H]1CCC[C@@H]2SC[C@H]2C1)n1nnc(Br)n1

conformer: shape | ΔE (eV)
1: H21-N1-C2-N3 -60°; N1-C2-N3-C4 63°; C2-N3-C4-O5 -13°; N3-C4-C6-C7 -92°; N1-C2-N15-N16 21°; hydrogen bond N1-H···O5 2.19 Å | 0.000
2: H21-N1-C2-N3 168°; N1-C2-N3-C4 -175°; C2-N3-C4-O5 8°; N3-C4-C6-C7 -159°; N1-C2-N15-N16 -86° | 0.033
3: H21-N1-C2-N3 -61°; N1-C2-N3-C4 60°; C2-N3-C4-O5 -8°; N3-C4-C6-C7 -154°; N1-C2-N15-N16 21°; hydrogen bond N1-H···O5 2.18 Å | 0.039
4: H21-N1-C2-N3 -50°; N1-C2-N3-C4 -73°; C2-N3-C4-O5 -4°; N3-C4-C6-C7 -144°; N1-C2-N15-N16 109° | 0.043
5: H21-N1-C2-N3 68°; N1-C2-N3-C4 -165°; C2-N3-C4-O5 14°; N3-C4-C6-C7 48°; N1-C2-N15-N16 -113° | 0.048

### CC(=O)NCCSc1ccco1

1: C1-C2-N4-C5 -172°; C2-N4-C5-C6 75°; N4-C5-C6-S7 54°; C5-C6-S7-C8 50°; C6-S7-C8-C9 96° | 0.000
2: C1-C2-N4-C5 170°; C2-N4-C5-C6 -75°; N4-C5-C6-S7 -68°; C5-C6-S7-C8 79°; C6-S7-C8-C9 87° | 0.012
3: C1-C2-N4-C5 -172°; C2-N4-C5-C6 77°; N4-C5-C6-S7 67°; C5-C6-S7-C8 -82°; C6-S7-C8-C9 -86° | 0.013
4: C1-C2-N4-C5 180°; C2-N4-C5-C6 -77°; N4-C5-C6-S7 177°; C5-C6-S7-C8 -77°; C6-S7-C8-C9 -1° | 0.081
5: C1-C2-N4-C5 -180°; C2-N4-C5-C6 75°; N4-C5-C6-S7 -179°; C5-C6-S7-C8 -75°; C6-S7-C8-C9 -104° | 0.084

### C#Cc1ccc(OC(C)=O)cc1

1: C5-C6-O7-C8 121°; C6-O7-C8-C9 179° | 0.000
2: C5-C6-O7-C8 92°; C6-O7-C8-C9 0° | 0.171

### C[Si](C)(C)C/C=C/c1ccc(C#N)cc1

1: C1-Si2-C5-C6 -52°; Si2-C5-C6-C7 -100°; C6-C7-C8-C9 169° | 0.000
2: C1-Si2-C5-C6 175°; Si2-C5-C6-C7 99°; C6-C7-C8-C9 166° | 0.002
3: C1-Si2-C5-C6 -69°; Si2-C5-C6-C7 18°; C6-C7-C8-C9 17° | 0.137

### COC(=O)Oc1c(Cl)cc2cnnc(/C(F)=N\O)c2c1C

1: C1-O2-C3-O4 0°; O2-C3-O5-C6 -177°; C3-O5-C6-C7 84°; N13-C14-C15-F16 81°; C15-N17-O18-H27 175° | 0.000
2: C1-O2-C3-O4 0°; O2-C3-O5-C6 -175°; C3-O5-C6-C7 80°; N13-C14-C15-F16 -82°; C15-N17-O18-H27 -175° | 0.002
3: C1-O2-C3-O4 -3°; O2-C3-O5-C6 -8°; C3-O5-C6-C7 -77°; N13-C14-C15-F16 81°; C15-N17-O18-H27 175° | 0.084

### CS[C@@H]1C[N@]1F

conformer: shape; ΔE (eV)
1: C1-S2-C3-C4 145°; 0.000
2: C1-S2-C3-C4 -89°; 0.125

12
CS[C@@H]1C[N@]1F conformer 1, 0.000 eV
C -2.01 -0.27 -0.38
S -0.51 0.26 -1.24
C 0.48 0.63 0.17
C 1.93 0.36 0.10
N 1.10 -0.44 1.01
F 0.89 -1.70 0.40
H -1.80 -1.16 0.21
H -2.75 -0.49 -1.14
H -2.39 0.53 0.26
H 0.13 1.44 0.80
H 2.64 1.00 0.60
H 2.28 -0.17 -0.77

12
CS[C@@H]1C[N@]1F conformer 2, 0.125 eV
C -1.37 0.55 1.37
S -0.85 1.11 -0.26
C -0.03 -0.39 -0.74
C 1.40 -0.61 -0.44
N 0.97 -0.36 -1.82
F 1.28 0.99 -2.13
H -1.92 1.37 1.82
H -2.02 -0.32 1.30
H -0.50 0.31 1.99
H -0.69 -1.25 -0.85
H 1.79 -1.61 -0.27
H 1.92 0.21 0.03